**Calculated bond dissociation enthalpies of CCc1ccnc(OCc2noc(O)n2)n1 (gas phase, 298.15 K, from a machine-learned potential, ±0.6 kcal/mol)**

bond	radicals formed	bond dissociation enthalpy (kcal/mol)
C-O	CCc1ccnc(OCc2n[c]on2)n1 + [OH]	122.9
C-H	CCc1[c]cnc(OCc2noc(O)n2)n1 + [H]	115.6
C-C	[CH2]Oc1nccc(CC)n1 + Oc1n[c]no1	108.3
C-O	CCc1ccn[c]n1 + [O]Cc1noc(O)n1	108.0
C-H	CCc1c[c]nc(OCc2noc(O)n2)n1 + [H]	106.7
C-H	[CH2]Cc1ccnc(OCc2noc(O)n2)n1 + [H]	102.1
C-C	[CH2]C + Oc1nc(COc2n[c]ccn2)no1	100.5
C-H	CCc1ccnc(O[CH]c2noc(O)n2)n1 + [H]	89.4
O-H	CCc1ccnc(OCc2noc([O])n2)n1 + [H]	88.1
C-H	C[CH]c1ccnc(OCc2noc(O)n2)n1 + [H]	87.9
C-C	[CH3] + [CH2]c1ccnc(OCc2noc(O)n2)n1	80.7
C-O	CCc1ccnc([O])n1 + [CH2]c1noc(O)n1	70.2